**Calculated geometry (isolated molecules, Å, at the energy minimum)**

43
C12H23ClF3N2OP
H 0.037 -3.573 1.885
Cl 1.110 -3.369 -0.762
H -1.375 3.967 2.467
N -1.051 0.799 -0.103
C -0.723 -1.592 0.207
C 2.021 1.311 -0.614
C 2.839 -0.648 -1.870
C 0.771 -2.771 1.823
P -2.330 1.784 2.067
C 1.710 -0.953 0.380
H 2.707 -1.341 0.595
H 0.422 -1.202 -2.311
C 0.699 -2.086 0.469
H 0.560 -2.041 2.606
F -3.604 -0.496 -3.032
C -0.964 1.059 3.044
C -1.494 3.345 1.580
C -2.348 -0.200 -2.723
H -1.336 -2.422 -0.133
H -1.240 0.059 3.375
H -0.509 3.169 1.145
C 1.727 -0.155 -0.940
H 2.982 1.391 -0.102
H 1.761 -3.190 1.987
H -3.078 0.792 0.108
H -0.043 1.012 2.462
F -1.586 -0.559 -3.762
H -1.044 1.567 -0.764
F -2.262 1.145 -2.643
H -2.114 3.892 0.870
H -1.142 -1.241 1.149
H 2.825 -0.082 -2.803
H 3.814 -0.500 -1.403
N -2.235 0.812 0.668
H -0.797 1.678 3.925
H 2.080 1.904 -1.528
H 2.726 -1.703 -2.106
H 1.255 1.736 0.032
C -0.830 -0.437 -0.792
H 0.262 0.544 -2.367
H 1.448 -0.274 1.198
O -2.036 -0.821 -1.590
C 0.388 -0.307 -1.693
SMILES: CP(C)NN[C@@]1(OC(F)(F)F)CC(C)(C)C[C@](C)(Cl)C1

31
C11H18O2
C 1.683 3.000 0.722
C -0.536 -2.430 -0.868
H 1.396 -2.479 -1.821
O 2.094 0.661 0.725
H 0.887 3.557 1.215
C -0.131 1.310 0.069
C 1.299 1.554 0.520
H 1.838 3.456 -0.257
H -0.367 -3.375 -0.346
H 0.409 0.847 -2.614
H -1.395 0.097 -1.119
H -1.552 0.046 2.985
H -1.045 -2.124 1.856
C -1.162 -1.211 1.268
H -0.413 2.175 -0.541
H 0.138 -0.043 2.518
C -0.243 -1.253 0.055
C -0.360 0.040 -0.756
H 0.091 -3.154 -2.814
H 2.603 3.063 1.295
C 0.527 -0.041 -1.990
C -1.043 1.297 1.312
C 0.342 -2.367 -2.106
H -2.203 -1.184 0.926
C -0.880 0.017 2.126
H -2.077 1.373 0.967
O 0.170 -1.144 -2.803
H 0.790 -1.334 0.406
H -0.852 2.174 1.934
H 1.578 -0.124 -1.691
H -1.586 -2.404 -1.175
SMILES: CC(=O)[C@@H]1CCC[C@H]2CCOC[C@@H]21

31
C12H14N4O
C -0.598 -4.199 0.454
H 1.113 -0.940 0.479
H -0.724 -4.685 2.595
H -2.522 -0.472 0.886
C 2.076 2.626 -2.411
C -0.967 1.696 1.157
N 2.482 0.806 -0.912
C -0.536 0.239 1.261
C -0.814 -3.982 1.787
N -1.189 -2.674 2.009
H -0.337 2.310 1.811
C 0.418 2.012 -0.801
H 1.593 0.301 1.605
C -1.510 -0.687 0.522
N -0.867 2.135 -0.237
H -0.593 -0.059 2.309
H 2.429 3.247 -3.222
C 0.829 2.835 -1.844
C 1.281 1.000 -0.361
H -2.003 1.811 1.474
H -0.299 -5.070 -0.098
C 2.866 1.598 -1.912
C 0.911 0.089 0.780
H 3.844 1.401 -2.329
C -1.199 -2.117 0.820
H -1.252 3.057 -0.381
H 0.177 3.621 -2.204
H -0.795 -2.754 -1.127
N -0.848 -2.991 -0.152
O -1.459 -0.551 -0.889
H -1.508 0.398 -1.069
SMILES: O[C@@H](c1ncc[nH]1)[C@@H]1CNc2cccnc2C1

20
C6H12O2
H 0.150 2.709 0.386
H -2.102 -1.169 0.207
C 0.633 -2.354 -0.301
H -0.793 2.251 1.805
H 0.221 -1.003 -1.845
H 1.891 0.031 0.509
H 1.362 0.980 -0.865
H -2.219 1.158 0.221
H -0.338 -0.139 1.376
C 1.076 0.155 -0.207
C -0.177 0.576 0.566
C -1.437 0.587 -0.289
O 0.557 -2.439 0.903
H 0.461 -3.247 -0.930
O -1.917 -0.712 -0.616
H 1.917 -1.297 -1.566
C 0.043 1.958 1.171
C 0.967 -1.103 -1.055
H 0.950 1.977 1.774
H -1.245 1.080 -1.244
SMILES: C[C@@H](CO)CCC=O

27
C9H17F
F -1.676 -1.680 2.200
C -1.348 0.631 1.832
C -2.184 -0.892 0.032
H 2.539 1.426 0.615
H 2.599 -0.303 -2.587
H 1.971 -0.828 -0.208
C 1.534 0.028 -0.735
C 0.070 0.490 1.289
H 1.053 0.518 -2.789
C 2.397 1.254 -0.449
H 3.383 1.135 -0.898
C -2.198 -0.577 1.510
H -1.333 0.781 2.912
H -0.291 -1.907 -0.051
H 1.942 2.150 -0.880
H -1.832 1.506 1.389
H -0.342 1.058 -0.738
C 1.569 -0.267 -2.232
H -2.700 -0.080 -0.488
C -0.764 -1.032 -0.506
H -0.815 -1.218 -1.578
H -3.217 -0.448 1.874
C 0.099 0.198 -0.213
H 0.575 -0.325 1.814
H 0.621 1.403 1.513
H -2.755 -1.804 -0.146
H 1.104 -1.219 -2.481
SMILES: CC(C)[C@H]1CC[C@@H](F)CC1

18
C6H5F2N3O2
N 1.058 -1.412 -0.058
F -1.388 1.670 -1.298
C 1.512 0.557 -1.479
O -2.677 0.077 2.029
H -1.224 -2.527 2.300
F -0.160 2.504 0.277
N 0.114 -1.764 0.864
H 2.976 -0.921 -1.801
H 1.141 1.539 -1.731
C 2.608 0.062 -2.056
C -0.727 -0.772 0.980
H 3.146 0.640 -2.792
C -1.887 -0.820 1.900
N -0.370 0.251 0.149
H -1.893 1.564 0.639
C -1.027 1.516 -0.010
C 0.765 -0.202 -0.486
O -1.968 -1.964 2.572
SMILES: C=Cc1nnc(C(=O)O)n1C(F)F